Calculated enthalpies of homolysis (gas phase, 298.15 K, machine-learned potential, ±2 kJ/mol):

CC(C)(C)C(C)(C)c1ccccc1

| bond | radicals formed | enthalpy of homolysis (kJ/mol) |
| --- | --- | --- |
| C-H | CC(C)(C)C(C)(C)c1cc[c]cc1 + [H] | 472 |
| C-H | CC(C)(C)C(C)(C)c1c[c]ccc1 + [H] | 470 |
| C-H | CC(C)(C)C(C)(C)c1[c]cccc1 + [H] | 461 |
| C-H | [CH2]C(C)(c1ccccc1)C(C)(C)C + [H] | 423 |
| C-H | [CH2]C(C)(C)C(C)(C)c1ccccc1 + [H] | 422 |
| C-C | C[C](C)C(C)(C)C + [c]1ccccc1 | 399 |
| C-C | [CH3] + C[C](C)C(C)(C)c1ccccc1 | 346 |
| C-C | C[C](c1ccccc1)C(C)(C)C + [CH3] | 337 |
| C-C | C[C](C)C + C[C](C)c1ccccc1 | 281 |

CS(=O)(=O)NC(CO)C(=O)O

| bond | radicals formed | enthalpy of homolysis (kJ/mol) |
| --- | --- | --- |
| O-H | CS(=O)(=O)NC(CO)C([O])=O + [H] | 466 |
| C-O | CS(=O)(=O)NC([C]=O)CO + [OH] | 462 |
| O-H | CS(=O)(=O)NC(C[O])C(=O)O + [H] | 449 |
| C-H | [CH2]S(=O)(=O)NC(CO)C(=O)O + [H] | 438 |
| N-H | CS(=O)(=O)[N]C(CO)C(=O)O + [H] | 434 |
| C-O | [CH2]C(NS(C)(=O)=O)C(=O)O + [OH] | 404 |
| C-H | CS(=O)(=O)NC([CH]O)C(=O)O + [H] | 397 |
| C-C | CS(=O)(=O)N[CH]CO + O=[C]O | 362 |
| C-H | CS(=O)(=O)N[C](CO)C(=O)O + [H] | 359 |
| C-N | CS([NH])(=O)=O + O=C(O)[CH]CO | 345 |
| C-S | [CH3] + O=C(O)C(CO)N[S](=O)=O | 317 |
| N-S | C[S](=O)=O + [NH]C(CO)C(=O)O | 313 |
| C-C | CS(=O)(=O)N[CH]C(=O)O + [CH2]O | 307 |

N#Cc1csc(C=O)n1

| bond | radicals formed | enthalpy of homolysis (kJ/mol) |
| --- | --- | --- |
| C-C | [C]#N + O=Cc1n[c]cs1 | 552 |
| C-H | N#Cc1[c]sc(C=O)n1 + [H] | 501 |
| C-C | N#Cc1cs[c]n1 + [CH]=O | 408 |
| C-H | N#Cc1csc([C]=O)n1 + [H] | 391 |

CCCCc1cccc(C(F)(F)F)c1

| bond | radicals formed | enthalpy of homolysis (kJ/mol) |
| --- | --- | --- |
| C-F | CCCCc1cccc([C](F)F)c1 + [F] | 500 |
| C-H | CCCCc1cc[c]c(C(F)(F)F)c1 + [H] | 479 |
| C-H | CCCCc1[c]c(C(F)(F)F)ccc1 + [H] | 476 |
| C-H | CCCCc1c[c]cc(C(F)(F)F)c1 + [H] | 473 |
| C-H | CCCCc1[c]ccc(C(F)(F)F)c1 + [H] | 472 |
| C-C | CCCCc1c[c]ccc1 + F[C](F)F | 463 |
| C-C | [CH2]CCC + FC(F)(F)c1c[c]ccc1 | 434 |
| C-H | [CH2]CCCc1cccc(C(F)(F)F)c1 + [H] | 423 |
| C-H | CC[CH]Cc1cccc(C(F)(F)F)c1 + [H] | 416 |
| C-H | C[CH]CCc1cccc(C(F)(F)F)c1 + [H] | 414 |
| C-C | [CH3] + [CH2]CCc1cccc(C(F)(F)F)c1 | 375 |
| C-C | [CH2]C + [CH2]Cc1cccc(C(F)(F)F)c1 | 373 |
| C-H | CCC[CH]c1cccc(C(F)(F)F)c1 + [H] | 368 |
| C-C | [CH2]CC + [CH2]c1cccc(C(F)(F)F)c1 | 325 |

COC(=O)C1CCC(F)C(N)C1

| bond | radicals formed | enthalpy of homolysis (kJ/mol) |
| --- | --- | --- |
| C-F | COC(=O)C1CC[CH]C(N)C1 + [F] | 489 |
| N-H | COC(=O)C1CCC(F)C([NH])C1 + [H] | 424 |
| C-O | C[O] + NC1CC([C]=O)CCC1F | 420 |
| C-H | COC(=O)C1[CH]C(N)C(F)CC1 + [H] | 420 |
| C-H | COC(=O)C1C[CH]C(F)C(N)C1 + [H] | 420 |
| C-H | COC(=O)C1[CH]CC(F)C(N)C1 + [H] | 418 |
| C-H | COC(=O)C1CC[C](F)C(N)C1 + [H] | 418 |
| C-H | [CH2]OC(=O)C1CCC(F)C(N)C1 + [H] | 416 |
| C-C | CO[C]=O + NC1C[CH]CCC1F | 387 |
| C-H | COC(=O)C1CCC(F)[C](N)C1 + [H] | 383 |
| C-H | COC(=O)[C]1CCC(F)C(N)C1 + [H] | 382 |
| C-N | COC(=O)C1C[CH]C(F)CC1 + [NH2] | 370 |
| C-O | [CH3] + NC1CC(C([O])=O)CCC1F | 366 |

c1ccc2c(c1)CCCC1CCCCCC21

| bond | radicals formed | enthalpy of homolysis (kJ/mol) |
| --- | --- | --- |
| C-H | [c]1ccc2c(c1)CCCC1CCCCCC21 + [H] | 471 |
| C-H | [c]1ccc2c(c1)C1CCCCCC1CCC2 + [H] | 471 |
| C-H | [c]1cccc2c1CCCC1CCCCCC21 + [H] | 469 |
| C-H | [c]1cccc2c1C1CCCCCC1CCC2 + [H] | 465 |
| C-H | [CH]1CCc2ccccc2C2CCCCCC12 + [H] | 411 |
| C-H | [CH]1Cc2ccccc2C2CCCCCC2C1 + [H] | 411 |
| C-H | [CH]1CCCCC2CCCc3ccccc3C12 + [H] | 408 |
| C-H | [CH]1CCCC2CCCc3ccccc3C2C1 + [H] | 405 |
| C-H | [CH]1CCCCC2c3ccccc3CCCC12 + [H] | 405 |
| C-H | [CH]1CCC2CCCc3ccccc3C2CC1 + [H] | 404 |
| C-H | [CH]1CCCC2c3ccccc3CCCC2C1 + [H] | 404 |
| C-H | c1ccc2c(c1)CCC[C]1CCCCCC12 + [H] | 389 |
| C-H | [CH]1CCC2CCCCCC2c2ccccc21 + [H] | 379 |
| C-H | c1ccc2c(c1)CCCC1CCCCC[C]21 + [H] | 370 |

C=C(c1ccc(C#N)cc1)C1CC1

| bond | radicals formed | enthalpy of homolysis (kJ/mol) |
| --- | --- | --- |
| C-C | C=C(c1cc[c]cc1)C1CC1 + [C]#N | 562 |
| C-H | C=C(c1c[c]c(C#N)cc1)C1CC1 + [H] | 478 |
| C-C | C=[C]C1CC1 + N#Cc1cc[c]cc1 | 473 |
| C-H | C=C(c1[c]cc(C#N)cc1)C1CC1 + [H] | 471 |
| C-H | [CH]=C(c1ccc(C#N)cc1)C1CC1 + [H] | 468 |
| C-H | C=C(c1ccc(C#N)cc1)C1[CH]C1 + [H] | 454 |
| C-C | C=[C]c1ccc(C#N)cc1 + [CH]1CC1 | 426 |
| C-H | C=C([C]1CC1)c1ccc(C#N)cc1 + [H] | 401 |

NC(=O)c1c[nH]c2cc(C(F)(F)F)ccc12

| bond | radicals formed | enthalpy of homolysis (kJ/mol) |
| --- | --- | --- |
| C-F | NC(=O)c1c[nH]c2cc([C](F)F)ccc12 + [F] | 500 |
| C-H | NC(=O)c1[c][nH]c2cc(C(F)(F)F)ccc12 + [H] | 496 |
| C-H | NC(=O)c1c[nH]c2[c]c(C(F)(F)F)ccc12 + [H] | 482 |
| C-H | NC(=O)c1c[nH]c2cc(C(F)(F)F)[c]cc12 + [H] | 479 |
| C-H | NC(=O)c1c[nH]c2cc(C(F)(F)F)c[c]c12 + [H] | 468 |
| C-C | NC(=O)c1c[nH]c2c[c]ccc12 + F[C](F)F | 466 |
| C-C | N[C]=O + FC(F)(F)c1ccc2[c]c[nH]c2c1 | 457 |
| N-H | [NH]C(=O)c1c[nH]c2cc(C(F)(F)F)ccc12 + [H] | 455 |
| C-N | [NH2] + O=[C]c1c[nH]c2cc(C(F)(F)F)ccc12 | 405 |
| N-H | NC(=O)C1=C[N]c2cc(C(F)(F)F)ccc21 + [H] | 396 |